Electron affinities of radicals (computed, isolated molecules, 298.15 K, ±0.5 kcal/mol)

radical	anion	electron affinity (kcal/mol)
CC(=O)c1cc(C[NH])ccc1Cl	CC(=O)c1cc(C[NH-])ccc1Cl	30.3
[CH2]C(=O)c1cc(CN)ccc1Cl	[CH2-]C(=O)c1cc(CN)ccc1Cl	50.5
CSC1(O)SCS[C]1S(N)(=O)=O	CSC1(O)SCS[C-]1S(N)(=O)=O	62.5
CSC(=O)C([NH])=O	CSC(=O)C([NH-])=O	80.4
CSC1(O)SCSC1S([NH])(=O)=O	CSC1(O)SCSC1S([NH-])(=O)=O	90.9